## Conformers (calculated, gas phase, atoms numbered as in the SMILES, hydrogens last, from a machine-learned potential, ±0.1 kcal/mol)

### C[C@]12N[C@H](NC(=O)c3ncccn3)SC[C@H]1NCC[C@@H]2N

conformer,shape,energy above the lowest (kcal/mol)
1,N3-C4-N5-C6 83°; C4-N5-C6-O7 7°; N5-C6-C8-N9 5°; C19-C20-N21-H40 62°; C1 on C2 equatorial; C20 on C2 axial; N5 on C4 equatorial; N17 on C16 equatorial; C1 on C2 axial; N3 on C2 equatorial; C15 on C16 axial; N21 on C20 equatorial,0.00
2,N3-C4-N5-C6 58°; C4-N5-C6-O7 -3°; N5-C6-C8-N9 1°; C19-C20-N21-H40 162°; C1 on C2 axial; C20 on C2 equatorial; N5 on C4 axial; N17 on C16 axial; C1 on C2 equatorial; N3 on C2 axial; C15 on C16 equatorial; N21 on C20 axial; hydrogen bond N3-H···O7 2.25 Å,4.13
3,N3-C4-N5-C6 135°; C4-N5-C6-O7 2°; N5-C6-C8-N9 -178°; C19-C20-N21-H40 -50°; C1 on C2 equatorial; C20 on C2 axial; N5 on C4 equatorial; N17 on C16 equatorial; C1 on C2 axial; N3 on C2 equatorial; C15 on C16 axial; N21 on C20 equatorial,5.13
4,N3-C4-N5-C6 127°; C4-N5-C6-O7 0°; N5-C6-C8-N9 -3°; C19-C20-N21-H40 52°,5.44
5,N3-C4-N5-C6 -59°; C4-N5-C6-O7 7°; N5-C6-C8-N9 -175°; C19-C20-N21-H40 -167°; hydrogen bond N3-H···O7 2.15 Å,6.31

### C[C@]12N[C@@H](NC(=O)c3ncccn3)SC[C@H]1NCC[C@H]2N

conformer,shape,energy above the lowest (kcal/mol)
1,N3-C4-N5-C6 -78°; C4-N5-C6-O7 -2°; N5-C6-C8-N9 -5°; C19-C20-N21-H40 -70°,0.00
2,N3-C4-N5-C6 -85°; C4-N5-C6-O7 -2°; N5-C6-C8-N9 -7°; C19-C20-N21-H40 -70°,0.05
3,N3-C4-N5-C6 -73°; C4-N5-C6-O7 -2°; N5-C6-C8-N9 175°; C19-C20-N21-H40 172°; hydrogen bond N21-H···N17 2.29 Å,1.41
4,N3-C4-N5-C6 -135°; C4-N5-C6-O7 4°; N5-C6-C8-N9 -179°; C19-C20-N21-H40 -38°,2.03

### C[C@]12N[C@@H](NC(=O)c3ncccn3)SC[C@H]1NCC[C@@H]2N

conformer,shape,energy above the lowest (kcal/mol)
1,N3-C4-N5-C6 -129°; C4-N5-C6-O7 3°; N5-C6-C8-N9 0°; C19-C20-N21-H40 165°; C1 on C2 axial; C20 on C2 equatorial; N5 on C4 equatorial; N17 on C16 axial; C1 on C2 equatorial; N3 on C2 axial; C15 on C16 equatorial; N21 on C20 axial,0.00
2,N3-C4-N5-C6 -97°; C4-N5-C6-O7 -4°; N5-C6-C8-N9 -1°; C19-C20-N21-H40 165°; C1 on C2 axial; C20 on C2 equatorial; N5 on C4 equatorial; N17 on C16 axial; C1 on C2 equatorial; N3 on C2 axial; C15 on C16 equatorial; N21 on C20 axial,0.16
3,N3-C4-N5-C6 51°; C4-N5-C6-O7 -6°; N5-C6-C8-N9 179°; C19-C20-N21-H40 -65°; C1 on C2 axial; C20 on C2 equatorial; N5 on C4 equatorial; N17 on C16 axial; C1 on C2 equatorial; N3 on C2 axial; C15 on C16 equatorial; N21 on C20 axial; hydrogen bond N3-H···O7 2.05 Å,0.22
4,N3-C4-N5-C6 -99°; C4-N5-C6-O7 -3°; N5-C6-C8-N9 0°; C19-C20-N21-H40 73°; C1 on C2 axial; C20 on C2 equatorial; N5 on C4 equatorial; N17 on C16 axial; C1 on C2 equatorial; N3 on C2 axial; C15 on C16 equatorial; N21 on C20 axial,1.76
5,N3-C4-N5-C6 -96°; C4-N5-C6-O7 -2°; N5-C6-C8-N9 176°; C19-C20-N21-H40 -43°,4.26